Isomers (computed, gas phase, 298.15 K)

**C13H11N5O (±3 kJ/mol)**

isomer: ΔH relative to the lowest isomer listed (kJ/mol)
O=C(Nc1cn[nH]n1)Nc1cccc2ccccc12: 0
O=C(Nc1ccc2ccccc2c1)Nc1c[nH]nn1: 8
NCc1noc(/C=N/c2cncc3ccccc23)n1: 166
C#CC/C=C/N(C(=O)c1cccnc1)c1cnn[nH]1: 351

**C7H12O3S (±0.9 kJ/mol)**

CS[C@H]1CCC[C@@H](C(=O)O)O1: 0
CS[C@H]1CCC[C@H](C(=O)O)O1: 3

**C11H18Cl2O4S (±1.2 kJ/mol)**

CS[C@](CCO)([C@H](O)C(=O)O)[C@@]1(Cl)CC[C@@H](Cl)C1: 0
CS[C@](CCO)([C@H](O)C(=O)O)[C@]1(Cl)CC[C@H](Cl)C1: 5
CS[C@](CCO)([C@H](O)C(=O)O)[C@]1(Cl)CC[C@@H](Cl)C1: 6
CS[C@](CCO)([C@H](O)C(=O)O)[C@@]1(Cl)CC[C@H](Cl)C1: 7

**C8H11N3O2S (±3 kJ/mol)**

CO[C@]1(Cn2cncn2)S[C@H]1C(C)=O: 0
CSC1(CC(=O)Nc2ncon2)CC1: 25
Oc1cnncc1N[C@H]1CCOCS1: 30
C[C@]1(CCCc2nnon2)S[C@@H]1C=O: 166